Calculated effects of one substituent (isolated molecules, 298.15 K, from a machine-learned potential, ±0.5 kcal/mol)

Bond dissociation enthalpy

| substituent | molecule | product | bond dissociation enthalpy (kcal/mol) |
| --- | --- | --- | --- |
| hydroxymethyl | NCCCCCCO | NC[CH]CCCCO + [H] | 98.3 |
| formyl | NCCCCCC=O | NC[CH]CCCC=O + [H] | 98.9 |
| benzyl | NCCCCCCc1ccccc1 | NC[CH]CCCCc1ccccc1 + [H] | 99.0 |
| tert-butyl | CC(C)(C)CCCCCN | CC(C)(C)CCC[CH]CN + [H] | 99.1 |
| ethyl | CCCCCCCN | CCCCC[CH]CN + [H] | 99.3 |
| isopropyl | CC(C)CCCCCN | CC(C)CCC[CH]CN + [H] | 99.4 |
| carboxy | NCCCCCC(=O)O | NC[CH]CCCC(=O)O + [H] | 99.4 |
| bromo | NCCCCCBr | NC[CH]CCCBr + [H] | 99.4 |

Deprotonation enthalpy

| substituent | molecule | product | deprotonation enthalpy (kcal/mol) |
| --- | --- | --- | --- |
| nitro | CC(CCO)[N+](=O)[O-] | C[C-](CCO)[N+](=O)[O-] | 345.9 |
| formyl | CC(C=O)CCO | C[C-](C=O)CCO | 351.8 |
| acetyl | CC(=O)C(C)CCO | CC(=O)[C-](C)CCO | 357.2 |
| carboxy | CC(CCO)C(=O)O | C[C-](CCO)C(=O)O | 359.1 |
| methoxycarbonyl | COC(=O)C(C)CCO | COC(=O)[C-](C)CCO | 362.6 |
| methylsulfonyl | CC(CCO)S(C)(=O)=O | C[C-](CCO)S(C)(=O)=O | 363.8 |
| carbamoyl | CC(CCO)C(N)=O | C[C-](CCO)C(N)=O | 366.0 |
| cyano | CC(C#N)CCO | C[C-](C#N)CCO | 373.8 |

Proton affinity

| substituent | molecule | product | proton affinity (kcal/mol) |
| --- | --- | --- | --- |
| cyano | N#Cc1cc(C(=O)O)no1 | N#Cc1cc(C(=O)O)[nH+]o1 | 186.8 |
| formyl | O=Cc1cc(C(=O)O)no1 | O=Cc1cc(C(=O)O)[nH+]o1 | 193.3 |
| bromo | O=C(O)c1cc(Br)on1 | O=C(O)c1cc(Br)o[nH+]1 | 197.8 |
| hydroxy | O=C(O)c1cc(O)on1 | O=C(O)c1cc(O)o[nH+]1 | 202.3 |
| cyclopropyl | O=C(O)c1cc(C2CC2)on1 | O=C(O)c1cc(C2CC2)o[nH+]1 | 207.0 |
| 2-hydroxyethyl | O=C(O)c1cc(CCO)on1 | O=C(O)c1cc(CCO)o[nH+]1 | 208.0 |
| phenyl | O=C(O)c1cc(-c2ccccc2)on1 | O=C(O)c1cc(-c2ccccc2)o[nH+]1 | 208.1 |
| amino | Nc1cc(C(=O)O)no1 | Nc1cc(C(=O)O)[nH+]o1 | 210.7 |